Calculated isomers (gas phase, 298.15 K):

C7H11NO (±0.19 kcal/mol)

isomer: ΔH relative to the lowest isomer listed (kcal/mol)
C=C/C=C\CNC(C)=O: 1.6
C=C/C=C/CNC(C)=O: 0.0

C9H7ClF3NO2 (±0.7 kcal/mol)

O=[N+]([O-])c1ccc(C[C@H](Cl)C(F)(F)F)cc1: 71.9
O=N[C@H](Cc1ccc(Cl)cc1)OC(F)(F)F: 66.8
O/N=C(\COC(F)(F)F)c1ccc(Cl)cc1: 51.9
O=C(O)[C@H](NC(F)(F)F)c1ccc(Cl)cc1: 0.0

C5H7N3O4 (±0.5 kcal/mol)

NC(=O)[C@H]1CC(=O)N([N+](=O)[O-])C1: 30.4
NC(=O)N1C[C@H]([N+](=O)[O-])CC1=O: 0.0

C13H17ClF2N2O3S (±0.3 kcal/mol)

CN(C)C(F)(F)[C@]1(Cl)CCCC[C@]1(O)OC(=O)c1ccsn1: 2.8
CN(C)C(F)(F)[C@]1(Cl)CCCC[C@@]1(O)OC(=O)c1ccsn1: 0.0

C10H9N9OS (±0.3 kcal/mol)

O=C(Nc1ccn(/C=C\c2nn[nH]n2)c1)Nc1ncsn1: 4.5
O=C(Nc1ccn(/C=C/c2nn[nH]n2)c1)Nc1ncsn1: 0.0

C9H11NO4S (±0.2 kcal/mol)

O=[N+]([O-])c1ccc(C[C@H](O)[C@@H](O)S)cc1: 0.5
O=[N+]([O-])c1ccc(C[C@H](O)[C@H](O)S)cc1: 0.0